## Electron affinities of radicals, computed (gas phase, 298.15 K, ±0.6 kcal/mol)

radical: anion | electron affinity (kcal/mol)
- [NH]CNc1cccc(-c2ccccc2)c1: [NH-]CNc1cccc(-c2ccccc2)c1 | 33.9
- NC[N]c1cccc(-c2ccccc2)c1: NC[N-]c1cccc(-c2ccccc2)c1 | 44.2